Geometry (computed, gas phase, Å, at the energy minimum)

53
C16H32NOPS2
H -3.653 -0.469 -0.483
H 0.872 -1.677 2.806
S 1.349 -0.682 -4.283
H -0.223 -0.009 -1.411
C 0.342 -2.104 1.949
C 2.419 -0.024 -0.621
H 4.534 -1.061 -2.368
H 2.768 0.630 -2.989
H 0.078 2.433 -1.729
H 2.230 -0.105 1.490
S 2.086 1.759 -0.707
C 0.276 1.955 -0.771
C 2.564 -0.444 -2.967
H 2.547 -1.639 0.711
C 1.950 -0.726 0.644
H -2.427 2.829 0.058
H -1.830 0.841 4.263
H -3.312 0.738 0.752
H -1.763 -1.597 0.009
H -4.670 1.999 -0.724
H -4.343 3.606 -1.360
C 0.488 -1.164 0.741
H -4.151 2.192 -2.396
C -2.080 0.995 -1.011
H -1.948 3.070 -1.615
H 4.306 -0.966 -4.121
H 3.600 -2.309 -3.204
C 0.816 1.529 2.795
C -0.583 0.704 -0.668
C -2.554 2.446 -0.956
H 1.914 -3.518 1.393
H 3.516 -0.007 -0.600
P -0.848 1.169 2.101
H 1.468 1.974 2.044
H -2.395 -0.390 3.123
H 0.299 -3.972 0.863
H 1.333 -2.019 -4.209
C -2.857 0.109 -0.017
O 1.967 -0.779 -1.726
H -2.253 0.636 -2.029
H 0.754 -4.142 2.555
C -4.013 2.568 -1.381
H -0.709 -2.166 2.225
H 0.297 -1.768 -0.157
C 0.861 -3.510 1.675
H 1.299 0.652 3.226
H -0.802 -0.551 3.886
H 0.666 2.261 3.589
N -1.902 -0.798 0.620
C 3.832 -1.245 -3.183
C -1.522 0.154 3.475
H 0.013 2.667 0.012
C -0.608 -0.076 0.684

Structure: CC[C@@H]1CN[C@@]2(P(C)C)[C@H](CC)C[C@@H](O[C@@H](C)S)SC[C@H]12

42
C15H21FN4O
H -0.695 -2.213 -1.204
C 2.374 0.823 -0.005
N -4.665 3.124 0.051
C 1.135 -0.008 0.287
C 2.022 1.894 -1.041
H 1.119 2.102 -2.990
H 1.321 2.606 -0.601
C 1.396 1.303 -2.307
H -0.576 -2.509 1.371
C 0.599 -0.620 -0.997
H -0.185 -0.028 -2.919
C -3.552 2.632 -0.490
H 2.308 -2.609 3.384
H -1.694 -0.204 -0.459
O -1.086 2.506 -1.942
H 2.757 1.288 0.904
H 1.976 -3.777 2.111
C 2.603 -1.822 1.393
H -3.014 3.290 -1.149
F -3.504 -0.654 0.941
H 2.914 2.459 -1.313
H 0.722 -3.122 0.344
H 3.307 -1.048 1.704
H 3.167 0.180 -0.396
C 0.194 -2.217 0.660
N -0.424 -1.539 -0.498
H 0.888 -0.896 2.246
H 1.420 -1.173 -1.479
H 2.127 0.668 -2.813
C -0.999 1.356 -1.560
C 1.214 -1.209 1.252
C 2.634 -2.959 2.405
C 0.158 0.451 -1.995
C -3.862 0.599 0.627
C -5.007 1.150 1.162
H 2.947 -2.182 0.418
H 0.360 0.668 0.666
N -5.401 2.390 0.879
N -1.932 0.750 -0.759
H 3.638 -3.366 2.511
H -5.629 0.582 1.839
C -3.073 1.334 -0.237

Structure: CC[C@@H]1CN[C@@H]2[C@@H]1CCC[C@@H]2C(=O)Nc1cnncc1F